Conformers (computed, gas phase, atoms numbered as in the SMILES, hydrogens last, from a machine-learned potential, ±0.4 kJ/mol):

N#Cc1cc([C@H](OC(F)(F)F)Sc2cnco2)cnn1:

| conformer | shape | relative energy (kJ/mol) |
| --- | --- | --- |
| 1 | C4-C5-C6-O7 19°; C5-C6-O7-C8 142°; C6-O7-C8-F9 178°; C5-C6-S12-C13 46°; C6-S12-C13-C14 89° | 0.00 |
| 2 | C4-C5-C6-O7 -160°; C5-C6-O7-C8 142°; C6-O7-C8-F9 178°; C5-C6-S12-C13 47°; C6-S12-C13-C14 90° | 1.71 |
| 3 | C4-C5-C6-O7 16°; C5-C6-O7-C8 107°; C6-O7-C8-F9 -59°; C5-C6-S12-C13 -173°; C6-S12-C13-C14 -104° | 3.86 |
| 4 | C4-C5-C6-O7 -162°; C5-C6-O7-C8 141°; C6-O7-C8-F9 56°; C5-C6-S12-C13 42°; C6-S12-C13-C14 -109° | 4.89 |
| 5 | C4-C5-C6-O7 -151°; C5-C6-O7-C8 108°; C6-O7-C8-F9 -178°; C5-C6-S12-C13 -172°; C6-S12-C13-C14 99° | 7.99 |

N#Cc1cc(/C=C/[C@H]2C[C@H]3CCC[C@@H]32)cc2ncoc12:

| conformer | shape | relative energy (kJ/mol) |
| --- | --- | --- |
| 1 | C4-C5-C6-C7 10°; C6-C7-C8-C9 127° | 0.00 |
| 2 | C4-C5-C6-C7 19°; C6-C7-C8-C9 129° | 0.08 |
| 3 | C4-C5-C6-C7 168°; C6-C7-C8-C9 127° | 0.14 |
| 4 | C4-C5-C6-C7 -16°; C6-C7-C8-C9 -116° | 0.64 |
| 5 | C4-C5-C6-C7 -164°; C6-C7-C8-C9 -117° | 0.85 |

N#Cc1cc(/C=C\[C@H]2C[C@H]3CCC[C@H]32)cc2ncoc12:

| conformer | shape | relative energy (kJ/mol) |
| --- | --- | --- |
| 1 | C4-C5-C6-C7 38°; C6-C7-C8-C9 153° | 0.00 |
| 2 | C4-C5-C6-C7 -145°; C6-C7-C8-C9 152° | 0.17 |
| 3 | C4-C5-C6-C7 155°; C6-C7-C8-C9 -162° | 2.97 |
| 4 | C4-C5-C6-C7 -26°; C6-C7-C8-C9 -161° | 3.10 |

N#Cc1cc(/C=N/O)c[nH]1:

| conformer | shape | relative energy (kJ/mol) |
| --- | --- | --- |
| 1 | C4-C5-C6-N7 0°; C6-N7-O8-H13 -180° | 0.00 |
| 2 | C4-C5-C6-N7 -180°; C6-N7-O8-H13 -180° | 1.78 |